Calculated vibrations (isolated molecules, harmonic)

C=C[C@H](OC(=O)CCC(=O)O)[N+](=O)[O-], C7H9NO6:

Vibrational wavenumbers, cm⁻¹: 19, 34, 48, 66, 76, 93, 111, 138, 210, 239, 286, 329, 336, 353, 460, 509, 513, 562, 586, 614, 645, 650, 656, 709, 816, 829, 890, 919, 969, 973, 1000, 1011, 1021, 1049, 1085, 1166, 1183, 1205, 1230, 1266, 1308, 1320, 1327, 1378, 1398, 1418, 1441, 1454, 1459, 1465, 1636, 1698, 1815, 1828, 3070, 3078, 3117, 3123, 3135, 3168, 3204, 3265, 3773
Zero-point energy: 4.633 eV
Entropy at 298.15 K (vibrations below 60 cm^-1 counted as 60): 505.0 J/(mol K)
Rotational constants (GHz): 1.385, 0.352, 0.317

C1CN[C@H]2[C@H](C1)[C@H]1CCCN[C@H]12, C10H18N2:

Vibrational wavenumbers, cm⁻¹: 107, 127, 160, 204, 281, 308, 336, 360, 400, 430, 458, 481, 517, 558, 632, 697, 744, 803, 822, 832, 849, 868, 884, 897, 929, 964, 983, 994, 1010, 1044, 1074, 1090, 1098, 1106, 1147, 1164, 1166, 1180, 1187, 1202, 1224, 1230, 1252, 1266, 1274, 1288, 1311, 1321, 1338, 1354, 1359, 1370, 1374, 1382, 1395, 1406, 1425, 1456, 1463, 1482, 1484, 1486, 1493, 1499, 1509, 1510, 2905, 2923, 2935, 2976, 3015, 3020, 3036, 3040, 3052, 3062, 3065, 3077, 3081, 3084, 3088, 3091, 3498, 3556
Zero-point energy: 7.535 eV
Entropy at 298.15 K (vibrations below 60 cm^-1 counted as 60): 402.3 J/(mol K)
Rotational constants (GHz): 1.898, 0.686, 0.583

C=Cc1ccccn1 (2-vinylpyridine), C7H7N:

Vibrational wavenumbers, cm⁻¹: 90, 206, 227, 408, 448, 457, 589, 632, 650, 755, 808, 819, 904, 958, 984, 1006, 1008, 1016, 1048, 1070, 1124, 1165, 1236, 1275, 1326, 1336, 1438, 1470, 1511, 1612, 1634, 1683, 3158, 3169, 3170, 3187, 3200, 3214, 3259
Zero-point energy: 3.301 eV
Entropy at 298.15 K (vibrations below 60 cm^-1 counted as 60): 337.8 J/(mol K)
Rotational constants (GHz): 5.356, 1.635, 1.253

CCCC=C=COC, C7H12O:

Vibrational wavenumbers, cm⁻¹: 56, 70, 106, 136, 185, 212, 242, 299, 339, 379, 451, 495, 682, 770, 797, 862, 904, 910, 937, 974, 1069, 1100, 1111, 1151, 1185, 1206, 1242, 1254, 1292, 1336, 1369, 1378, 1417, 1453, 1485, 1489, 1494, 1499, 1505, 1510, 1516, 2018, 3022, 3029, 3034, 3035, 3072, 3086, 3088, 3108, 3110, 3118, 3159, 3204
Zero-point energy: 4.770 eV
Entropy at 298.15 K (vibrations below 60 cm^-1 counted as 60): 406.6 J/(mol K)
Rotational constants (GHz): 3.466, 1.064, 0.862

C=C(/C=C\c1ccc(Cl)cc1)c1ccccc1, C16H13Cl:

Vibrational wavenumbers, cm⁻¹: 22, 34, 71, 74, 93, 151, 174, 210, 250, 295, 319, 366, 393, 412, 416, 422, 497, 498, 528, 620, 628, 634, 643, 685, 712, 728, 737, 760, 790, 798, 819, 840, 861, 866, 916, 937, 957, 969, 984, 990, 992, 1005, 1018, 1035, 1048, 1099, 1118, 1121, 1133, 1173, 1195, 1199, 1204, 1249, 1309, 1311, 1331, 1348, 1360, 1417, 1430, 1459, 1481, 1528, 1532, 1608, 1620, 1634, 1646, 1651, 1675, 3140, 3149, 3161, 3176, 3178, 3181, 3190, 3195, 3197, 3208, 3211, 3213, 3242
Zero-point energy: 6.476 eV
Entropy at 298.15 K (vibrations below 60 cm^-1 counted as 60): 502.9 J/(mol K)
Rotational constants (GHz): 0.679, 0.330, 0.260